Isomers of C8H13F4N, calculated (gas phase, 298.15 K, from a machine-learned potential, ±1 kJ/mol)

isomer,relative enthalpy (kJ/mol)
CN[C@@H]1CC[C@@H](F)[C@H](C(F)(F)F)C1,4.2
CN[C@@H]1CC[C@H](F)[C@H](C(F)(F)F)C1,4.1
CN[C@@H]1CC[C@H](F)[C@@H](C(F)(F)F)C1,3.2
CN[C@@H]1CC[C@@H](F)[C@@H](C(F)(F)F)C1,0.0